Bond dissociation enthalpies of c1ncc2ncoc2n1 (computed, gas phase, 298.15 K, machine-learned potential, ±2 kJ/mol)

bond,radicals formed,bond dissociation enthalpy (kJ/mol)
C-H,[c]1ncc2ncoc2n1 + [H],461.0
C-H,[c]1ncnc2ocnc12 + [H],452.6
C-H,[c]1nc2cncnc2o1 + [H],495.8